Electron affinities of radicals, computed (gas phase, 298.15 K, from a machine-learned potential, ±0.02 eV)

| radical | anion | electron affinity (eV) |
| --- | --- | --- |
| [NH]C(=O)n1ccc(=O)cc1 | [NH-]C(=O)n1ccc(=O)cc1 | 4.019 |
| O=C1C=C[N]C=C1 | O=c1cc[n-]cc1 | 2.971 |